Isomers, calculated (gas phase, 298.15 K):

**C8H14N2OS (±0.9 kJ/mol)**

isomer,relative enthalpy (kJ/mol)
CC(=O)N[C@H]1C[C@H]2NCS[C@H]2C1,0
CC(=O)N[C@H]1C[C@H]2NCS[C@@H]2C1,43
CC(=O)N[C@@H]1C[C@H]2NCS[C@H]2C1,5
CC(=O)N[C@H]1C[C@@H]2NCS[C@H]2C1,42

**C16H22 (±1.1 kJ/mol)**

isomer,relative enthalpy (kJ/mol)
CC(C)(C)[C@H]1CCC=C[C@H]1c1ccccc1,2
CC(C)(C)[C@H]1CCC=C[C@@H]1c1ccccc1,0

**C15H23FN6O (±1.4 kJ/mol)**

isomer,relative enthalpy (kJ/mol)
CN[C@]1(F)[C@@H](C#N)NCN[C@@H]1CO[C@H]1CCCc2cn[nH]c2C1,29
CN[C@]1(F)[C@@H](C#N)NCN[C@H]1CO[C@@H]1CCCc2cn[nH]c2C1,25
CN[C@]1(F)[C@@H](C#N)NCN[C@H]1CO[C@H]1CCCc2cn[nH]c2C1,39
CN[C@]1(F)[C@H](C#N)NCN[C@H]1CO[C@H]1CCCc2cn[nH]c2C1,0

**C7H11NO3 (±2 kJ/mol)**

isomer,relative enthalpy (kJ/mol)
O=N[C@H](CC(=O)O)CC1CC1,260
CCC(=O)C(=O)CNC(C)=O,0
C=C[C@H]1CN(C(=O)O)CCO1,43
CO[C@H]1CC[C@H](C(N)=O)C1=O,13
O=C(O)CC(=O)NCC1CC1,4

**C11H9F3O3 (±1.1 kJ/mol)**

isomer,relative enthalpy (kJ/mol)
O=C(/C=C/C(F)(F)F)OCOc1ccccc1,0
O=C(/C=C\C(F)(F)F)OCOc1ccccc1,21

**C14H20ClN3O2S (±1.3 kJ/mol)**

isomer,relative enthalpy (kJ/mol)
C[C@H]1C[C@]2(C(=O)O[C@@H]3NCCCS3)NC[C@@H](C#N)C[C@@]12Cl,61
C[C@H]1C[C@]2(C(=O)O[C@H]3NCCCS3)NC[C@H](C#N)C[C@@]12Cl,76
C[C@H]1C[C@]2(C(=O)O[C@@H]3NCCCS3)NC[C@@H](C#N)C[C@]12Cl,0
C[C@H]1C[C@@]2(C(=O)O[C@H]3NCCCS3)NC[C@@H](C#N)C[C@]12Cl,57